Molecules in contact (calculated, isolated molecules, best geometry found, against the relaxed molecules far apart, machine-learned potential, ±0.4 kJ/mol)

pair	interaction energy (kJ/mol)	closest contact
CP(C)C=N with acetonitrile, CC#N	-21	H···N 2.70 Å